Tautomeric equilibria (computed, isolated molecules, 298.15 K, ±0.014 to 0.03 eV)

tautomer A                           tautomer B                           ΔH (A to B) (eV)  ΔG (A to B) (eV)  B at equilibrium (%)
C#CCC=C(O)CCO                        C#CCCC(O)=CCO                        -0.038            -0.040            83
C#CCCC(=O)CCO                        C#CCCC(O)=CCO                        0.453             0.468             <1
CC(C)=CC(=O)Cc1ccc(C)cc1             C=C(C)C=C(O)Cc1ccc(C)cc1             0.401             0.444             <1
C=C(C)CC(=O)Cc1ccc(C)cc1             C=C(C)C=C(O)Cc1ccc(C)cc1             0.303             0.323             <1
C=C(C)CC(O)=Cc1ccc(C)cc1             C=C(C)C=C(O)Cc1ccc(C)cc1             0.003             0.005             45
CC(C)=CC(O)=Cc1ccc(C)cc1             C=C(C)C=C(O)Cc1ccc(C)cc1             0.078             0.096             2
C=C(C)CC(=O)Cc1ccc([N+](=O)[O-])cc1  C=C(C)CC(O)=Cc1ccc([N+](=O)[O-])cc1  0.239             0.242             <1
CC(C)=CC(O)=Cc1ccc([N+](=O)[O-])cc1  C=C(C)CC(O)=Cc1ccc([N+](=O)[O-])cc1  0.023             0.038             18
CC(C)=CC(=O)Cc1ccc([N+](=O)[O-])cc1  C=C(C)CC(O)=Cc1ccc([N+](=O)[O-])cc1  0.336             0.375             <1
C=C(C)C=C(O)Cc1ccc([N+](=O)[O-])cc1  C=C(C)CC(O)=Cc1ccc([N+](=O)[O-])cc1  -0.070            -0.075            95
CC(O)=CB(O)O                         C=C(O)CB(O)O                         0.317             0.315             <1
CC(=O)CB(O)O                         C=C(O)CB(O)O                         0.598             0.618             <1
CC(=O)CC(=O)O                        C=C(O)CC(=O)O                        0.428             0.465             <1
CC(O)=CC(=O)O                        C=C(O)CC(=O)O                        0.566             0.549             <1
C=C(O)C=C(O)O                        C=C(O)CC(=O)O                        -0.763            -0.762            >99
CC(=O)C=C(O)O                        C=C(O)CC(=O)O                        0.131             0.132             <1
COC(O)=CC(C)=O                       C=C(O)CC(=O)OC                       0.098             0.095             2
C=C(O)C=C(O)OC                       C=C(O)CC(=O)OC                       -0.871            -0.880            >99
COC(=O)CC(C)=O                       C=C(O)CC(=O)OC                       0.400             0.452             <1
COC(=O)C=C(C)O                       C=C(O)CC(=O)OC                       0.535             0.525             <1